Isomers (calculated, isolated molecules, 298.15 K)

C6H12F2Si (±0.008 eV)

| isomer | ΔH relative to the lowest isomer listed (eV) |
| --- | --- |
| C[Si](C)(C)[C@H]1[C@H](F)[C@@H]1F | 0.142 |
| C[Si](C)(C)[C@@H]1[C@H](F)[C@@H]1F | 0.119 |
| C[Si](C)(C)C1[C@@H](F)[C@@H]1F | 0.000 |

C6H9NOS (±0.018 eV)

| isomer | ΔH relative to the lowest isomer listed (eV) |
| --- | --- |
| C#CCOC(=S)CCN | 1.771 |
| CCCOC(=S)CC#N | 0.000 |

C11H18N2O2S (±0.011 eV)

| isomer | ΔH relative to the lowest isomer listed (eV) |
| --- | --- |
| CO[C@@H](c1nsc(C=O)n1)[C@H](C)CC(C)C | 0.002 |
| CO[C@@H](c1nsc(C=O)n1)[C@@H](C)CC(C)C | 0.000 |

C9H17NO4 (±0.03 eV)

| isomer | ΔH relative to the lowest isomer listed (eV) |
| --- | --- |
| COC(=O)[C@@H](O)[C@H]1CC[C@](N)(OC)C1 | 1.033 |
| CC(=O)N[C@@H](O)C(=O)OCC(C)(C)C | 0.020 |
| CC(=O)NCOC(=O)[C@@H](O)C(C)(C)C | 0.000 |